# Electron affinities of radicals (computed, isolated molecules, 298.15 K, ±0.5 kcal/mol)

radical	anion	electron affinity (kcal/mol)
C#CCN=C[CH]C(N)=O	C#CCN=C[CH-]C(N)=O	54.6
[C]#CCN=CCC1CC1	[C-]#CCN=CCC1CC1	71.7
C#CCN=CCC([NH])=O	C#CCN=CCC([NH-])=O	73.2
[C]#CCN=CCC(N)=O	[C-]#CCN=CCC(N)=O	85.7